## Bond strengths, computed (gas phase, 298.15 K, from a machine-learned potential, ±0.6 kcal/mol)

### Cc1nc(C2CC2)co1

bond: radicals formed | bond dissociation enthalpy (kcal/mol)
C-C: methyl radical, [CH3] + [c]1nc(C2CC2)co1 | 110.9
C-C: Cc1n[c]co1 + [CH]1CC1 | 118.8
C-H: [CH2]c1nc(C2CC2)co1 + hydrogen atom, [H] | 87.6
C-H: Cc1nc([C]2CC2)co1 + hydrogen atom, [H] | 98.5
C-H: Cc1nc(C2[CH]C2)co1 + hydrogen atom, [H] | 108.1
C-H: Cc1nc(C2CC2)[c]o1 + hydrogen atom, [H] | 120.2

### Cc1ccc(C=COP(=O)(O)O)cc1

C-C: methyl radical, [CH3] + O=P(O)(O)OC=Cc1cc[c]cc1 | 103.6
C-C: Cc1cc[c]cc1 + [CH]=COP(=O)(O)O | 119.7
C-O: [CH]=Cc1ccc(C)cc1 + [O]P(=O)(O)O | 104.2
O-P: Cc1ccc(C=C[O])cc1 + O=[P](O)O | 80.2
O-P: Cc1ccc(C=CO[P](=O)O)cc1 + hydroxyl radical, [OH] | 123.0
C-H: [CH2]c1ccc(C=COP(=O)(O)O)cc1 + hydrogen atom, [H] | 88.2
C-H: Cc1[c]cc(C=COP(=O)(O)O)cc1 + hydrogen atom, [H] | 112.4
C-H: Cc1c[c]c(C=COP(=O)(O)O)cc1 + hydrogen atom, [H] | 112.3
C-H: Cc1ccc([C]=COP(=O)(O)O)cc1 + hydrogen atom, [H] | 106.3
C-H: Cc1ccc(C=[C]OP(=O)(O)O)cc1 + hydrogen atom, [H] | 111.8
O-H: Cc1ccc(C=COP([O])(=O)O)cc1 + hydrogen atom, [H] | 99.3

### CC(C)C1CCN(Cc2ccccc2)C1

C-C: methyl radical, [CH3] + C[CH]C1CCN(Cc2ccccc2)C1 | 88.5
C-C: isopropyl radical, C[CH]C + [CH]1CCN(Cc2ccccc2)C1 | 85.7
C-N: CC(C)C1CC[N]C1 + benzyl radical, [CH2]c1ccccc1 | 66.7
C-C: [CH2]N1CCC(C(C)C)C1 + phenyl radical, [c]1ccccc1 | 94.9
C-H: [CH2]C(C)C1CCN(Cc2ccccc2)C1 + hydrogen atom, [H] | 102.0
C-H: C[C](C)C1CCN(Cc2ccccc2)C1 + hydrogen atom, [H] | 97.2
C-H: CC(C)[C]1CCN(Cc2ccccc2)C1 + hydrogen atom, [H] | 96.4
C-H: CC(C)C1[CH]CN(Cc2ccccc2)C1 + hydrogen atom, [H] | 97.9
C-H: CC(C)C1C[CH]N(Cc2ccccc2)C1 + hydrogen atom, [H] | 90.7
C-H: CC(C)C1CCN([CH]c2ccccc2)C1 + hydrogen atom, [H] | 83.6
C-H: CC(C)C1CCN(Cc2[c]cccc2)C1 + hydrogen atom, [H] | 112.7
C-H: CC(C)C1CCN(Cc2c[c]ccc2)C1 + hydrogen atom, [H] | 112.3
C-H: CC(C)C1CCN(Cc2cc[c]cc2)C1 + hydrogen atom, [H] | 112.7
C-H: CC(C)C1[CH]N(Cc2ccccc2)CC1 + hydrogen atom, [H] | 91.3